Computed positions (Å), a relaxed molecule. Atoms in no particular order

Positions:
C1 1.712 -4.633 0.645
H2 -0.284 3.315 -1.373
C3 -0.981 2.975 -0.620
N4 -3.230 3.050 0.228
O5 0.906 -2.581 -0.156
H6 1.257 1.773 1.497
H7 -1.285 1.083 2.147
C8 -1.539 1.749 1.334
O9 -0.145 -4.448 -0.876
C10 0.066 -1.791 -0.921
C11 0.710 -3.927 -0.216
H12 -0.489 0.100 -1.510
H13 -2.632 4.068 -1.451
C14 -2.304 3.403 -0.662
H15 1.390 1.883 -1.595
H16 1.857 -0.348 0.489
H17 -3.591 1.950 1.928
H18 -0.666 -2.327 -1.502
H19 1.491 -5.694 0.656
C20 0.814 1.604 0.525
C21 1.193 0.267 -0.100
C22 -2.833 2.232 1.209
H23 1.685 -4.227 1.655
C24 -0.573 2.121 0.399
H25 2.709 -4.464 0.247
C26 1.758 1.560 -0.632
C27 0.199 -0.467 -0.897
H28 2.801 1.772 -0.450

Bonds of each atom but hydrogen, with their lengths:
C1: C11 1.498, H19 1.084, H23 1.089, H25 1.087
C3: H2 1.081, C14 1.391, C24 1.391
N4: C14 1.332, C22 1.338
O5: C10 1.384, C11 1.362
C8: H7 1.081, C22 1.387, C24 1.395
O9: C11 1.199
C10: O5 1.384, H18 1.077, C27 1.331
C11: C1 1.498, O5 1.362, O9 1.199
C14: C3 1.391, N4 1.332, H13 1.083
C20: H6 1.081, C21 1.524, C24 1.486, C26 1.494
C21: H16 1.080, C20 1.524, C26 1.508, C27 1.470
C22: N4 1.338, C8 1.387, H17 1.082
C24: C3 1.391, C8 1.395, C20 1.486
C26: H15 1.080, C20 1.494, C21 1.508, H28 1.080
C27: C10 1.331, H12 1.082, C21 1.470

Double bonds: O9=C11, C10=C27
Aromatic bonds: C3:C14, C3:C24, N4:C14, N4:C22, C8:C22, C8:C24

SMILES: CC(=O)O/C=C\[C@H]1C[C@H]1c1ccncc1

Atoms in the order of the SMILES: C1, C11, O9, O5, C10, C27, C21, C26, C20, C24, C3, C14, N4, C22, C8